Bonds broken and formed (computed, gas phase, 298.15 K, bond dissociation enthalpies in kcal/mol, ±0.5 kcal/mol)

CC(=O)CC=NCO + hydrogen fluoride (F) -> CC(=O)F + CC=NCO; broken C-C in CC(=O)CC=NCO 71.9, F-H in hydrogen fluoride (F) 136.3; formed C-F in CC(=O)F 121.7, C-H in CC=NCO 91.2; ΔH 208.2 - 212.9 = -4.7 kcal/mol

CC(=O)CN=CCBr + ammonia (N) -> CC(=O)CN=CCN + hydrogen bromide (Br); broken C-Br in CC(=O)CN=CCBr 58.3, N-H in ammonia (N) 107.2; formed C-N in CC(=O)CN=CCN 74.7, Br-H in hydrogen bromide (Br) 87.2; ΔH 165.5 - 161.9 = 3.6 kcal/mol

CC(=O)CN=CCC#N + bromine (BrBr) -> N#CCC=NCBr + CC(=O)Br; broken C-C in CC(=O)CN=CCC#N 70.5, Br-Br in bromine (BrBr) 46.0; formed C-Br in N#CCC=NCBr 57.1, C-Br in CC(=O)Br 69.3; ΔH 116.5 - 126.4 = -9.9 kcal/mol